Dissociation curves (computed, isolated molecules, molecules kept rigid in the shapes that they have in contact, zero with the same shapes far apart, ±0.004 eV):

acetic acid, CC(=O)O and acrolein, C=CC=O, H···O:

| distance (Å) | energy (eV) |
| --- | --- |
| 1.40 | -0.112 |
| 1.60 | -0.385 |
| 1.80 | -0.442 |
| 2.00 | -0.413 |
| 2.20 | -0.356 |
| 2.50 | -0.268 |
| 2.80 | -0.197 |
| 3.30 | -0.119 |
| 3.80 | -0.075 |
| 4.80 | -0.035 |
| 5.80 | -0.018 |
| 7.80 | -0.007 |

C=CCC=C=O and OC=O, C···H:

| distance (Å) | energy (eV) |
| --- | --- |
| 1.90 | -0.146 |
| 2.10 | -0.234 |
| 2.30 | -0.254 |
| 2.50 | -0.243 |
| 2.70 | -0.217 |
| 3.00 | -0.172 |
| 3.30 | -0.131 |
| 3.80 | -0.080 |
| 4.30 | -0.047 |
| 5.30 | -0.017 |
| 6.30 | -0.006 |
| 8.30 | -0.001 |

hydrogen chloride, Cl and phenol, Oc1ccccc1, Cl···C:

| distance (Å) | energy (eV) |
| --- | --- |
| 3.36 | -0.096 |
| 3.56 | -0.162 |
| 3.76 | -0.177 |
| 3.96 | -0.168 |
| 4.16 | -0.150 |
| 4.46 | -0.119 |
| 4.76 | -0.091 |
| 5.26 | -0.059 |
| 5.76 | -0.039 |
| 6.76 | -0.018 |
| 7.76 | -0.010 |
| 9.76 | -0.003 |

C[C@@H]1CCCO1 and dimethylamine, CNC, O···H:

| distance (Å) | energy (eV) |
| --- | --- |
| 1.71 | -0.076 |
| 1.91 | -0.182 |
| 2.11 | -0.205 |
| 2.31 | -0.192 |
| 2.51 | -0.167 |
| 2.81 | -0.127 |
| 3.11 | -0.094 |
| 3.61 | -0.056 |
| 4.11 | -0.034 |
| 5.11 | -0.015 |
| 6.11 | -0.008 |
| 8.11 | -0.003 |

CB(C)CCN and fluoromethane, CF, B···F:

| distance (Å) | energy (eV) |
| --- | --- |
| 2.41 | -0.151 |
| 2.61 | -0.209 |
| 2.81 | -0.222 |
| 3.01 | -0.213 |
| 3.21 | -0.192 |
| 3.51 | -0.156 |
| 3.81 | -0.121 |
| 4.31 | -0.076 |
| 4.81 | -0.048 |
| 5.81 | -0.020 |
| 6.81 | -0.009 |
| 8.81 | -0.003 |

chloride, [Cl-] and formaldehyde, C=O, Cl···C:

| distance (Å) | energy (eV) |
| --- | --- |
| 2.86 | -0.410 |
| 3.06 | -0.514 |
| 3.26 | -0.538 |
| 3.46 | -0.523 |
| 3.66 | -0.491 |
| 3.96 | -0.432 |
| 4.26 | -0.376 |
| 4.76 | -0.298 |
| 5.26 | -0.241 |
| 6.26 | -0.166 |
| 7.26 | -0.121 |
| 9.26 | -0.074 |